Conformers, calculated (isolated molecules, atoms numbered as in the SMILES, hydrogens last, ±0.4 kJ/mol)

C=C[C@H](CO)NC(=O)c1ccccc1:

conformer: shape | ΔE (kJ/mol)
1: C1-C2-C3-C4 113°; C2-C3-C4-O5 -68°; C3-C4-O5-H21 60°; C2-C3-N6-C7 -83°; C3-N6-C7-O8 -4° | 0.00
2: C1-C2-C3-C4 -126°; C2-C3-C4-O5 153°; C3-C4-O5-H21 50°; C2-C3-N6-C7 -176°; C3-N6-C7-O8 -8°; hydrogen bond O5-H···O8 1.83 Å | 2.71
3: C1-C2-C3-C4 3°; C2-C3-C4-O5 -178°; C3-C4-O5-H21 -19°; C2-C3-N6-C7 -148°; C3-N6-C7-O8 -2°; hydrogen bond O5-H···O8 1.98 Å | 4.06
4: C1-C2-C3-C4 -16°; C2-C3-C4-O5 -67°; C3-C4-O5-H21 62°; C2-C3-N6-C7 -76°; C3-N6-C7-O8 -4° | 4.08
5: C1-C2-C3-C4 -118°; C2-C3-C4-O5 -61°; C3-C4-O5-H21 -172°; C2-C3-N6-C7 -156°; C3-N6-C7-O8 6° | 9.09

C=C(c1cc(Br)c(F)c(C(=O)[C@H](C(N)=O)C(C)(C)C)c1)C(C)C:

1: C1-C2-C3-C4 -138°; C7-C9-C10-O11 -143°; C9-C10-C12-C13 -131°; C10-C12-C13-N14 -34°; C12-C13-N14-H28 178°; hydrogen bond N14-H···O11 2.03 Å | 0.00
2: C1-C2-C3-C4 135°; C7-C9-C10-O11 40°; C9-C10-C12-C13 -128°; C10-C12-C13-N14 -41°; C12-C13-N14-H28 175°; hydrogen bond N14-H···O11 2.04 Å | 1.55
3: C1-C2-C3-C4 -83°; C7-C9-C10-O11 40°; C9-C10-C12-C13 -130°; C10-C12-C13-N14 -44°; C12-C13-N14-H28 173°; hydrogen bond N14-H···O11 2.04 Å | 5.95
4: C1-C2-C3-C4 51°; C7-C9-C10-O11 -145°; C9-C10-C12-C13 -131°; C10-C12-C13-N14 -33°; C12-C13-N14-H28 -180°; hydrogen bond N14-H···O11 2.02 Å | 6.73

CC(=O)N1CCOC1:

1: C1-C2-N4-C5 -1° | 0.00
2: C1-C2-N4-C5 -179° | 1.06

C[P@](CS)[C@H]1CCc2c(B(O)O)n[nH]c2[C@]1(O)C#N:

1: C1-P2-C3-S4 -57°; P2-C3-S4-H25 69°; C1-P2-C5-C6 151°; C8-C9-B10-O11 -180°; C9-B10-O11-H31 0° | 0.00
2: C1-P2-C3-S4 74°; P2-C3-S4-H25 53°; C1-P2-C5-C6 -178°; C8-C9-B10-O11 -179°; C9-B10-O11-H31 0° | 8.92
3: C1-P2-C3-S4 -173°; P2-C3-S4-H25 -50°; C1-P2-C5-C6 76°; C8-C9-B10-O11 177°; C9-B10-O11-H31 0° | 19.82
4: C1-P2-C3-S4 84°; P2-C3-S4-H25 -165°; C1-P2-C5-C6 76°; C8-C9-B10-O11 176°; C9-B10-O11-H31 0° | 23.90
5: C1-P2-C3-S4 -52°; P2-C3-S4-H25 -70°; C1-P2-C5-C6 154°; C8-C9-B10-O11 -1°; C9-B10-O11-H31 180° | 30.02

C[P@](CS)[C@@H]1CCc2c(B(O)O)n[nH]c2[C@]1(O)C#N:

1: C1-P2-C3-S4 -55°; P2-C3-S4-H25 66°; C1-P2-C5-C6 18°; C8-C9-B10-O11 0°; C9-B10-O11-H31 -180° | 0.00
2: C1-P2-C3-S4 75°; P2-C3-S4-H25 -168°; C1-P2-C5-C6 28°; C8-C9-B10-O11 -179°; C9-B10-O11-H31 0° | 3.32
3: C1-P2-C3-S4 70°; P2-C3-S4-H25 54°; C1-P2-C5-C6 27°; C8-C9-B10-O11 1°; C9-B10-O11-H31 1° | 11.93
4: C1-P2-C3-S4 -178°; P2-C3-S4-H25 79°; C1-P2-C5-C6 28°; C8-C9-B10-O11 -179°; C9-B10-O11-H31 0° | 14.92
5: C1-P2-C3-S4 -59°; P2-C3-S4-H25 52°; C1-P2-C5-C6 -71°; C8-C9-B10-O11 1°; C9-B10-O11-H31 0° | 17.27

C[P@](CS)[C@@H]1CCc2c(B(O)O)n[nH]c2[C@@]1(O)C#N:

1: C1-P2-C3-S4 -58°; P2-C3-S4-H25 -94°; C1-P2-C5-C6 -52°; C8-C9-B10-O11 0°; C9-B10-O11-H31 -180° | 0.00
2: C1-P2-C3-S4 -176°; P2-C3-S4-H25 -46°; C1-P2-C5-C6 20°; C8-C9-B10-O11 180°; C9-B10-O11-H31 0° | 6.18
3: C1-P2-C3-S4 -50°; P2-C3-S4-H25 75°; C1-P2-C5-C6 -68°; C8-C9-B10-O11 -1°; C9-B10-O11-H31 180° | 12.31
4: C1-P2-C3-S4 -175°; P2-C3-S4-H25 -46°; C1-P2-C5-C6 30°; C8-C9-B10-O11 1°; C9-B10-O11-H31 180° | 36.64
5: C1-P2-C3-S4 71°; P2-C3-S4-H25 57°; C1-P2-C5-C6 -80°; C8-C9-B10-O11 0°; C9-B10-O11-H31 180° | 40.17